Computed conformers of C=C[C@H]1CC[C@H]2[C@@H](P(C)C)CC[C@@H]2O1 (gas phase, atoms numbered as in the SMILES, hydrogens last, machine-learned potential, ±0.1 kcal/mol)

| conformer | shape | relative energy (kcal/mol) |
| --- | --- | --- |
| 1 | C1-C2-C3-C4 114°; C6-C7-P8-C9 -81° | 0.00 |
| 2 | C1-C2-C3-C4 12°; C6-C7-P8-C9 180° | 0.98 |
| 3 | C1-C2-C3-C4 116°; C6-C7-P8-C9 173° | 1.36 |
| 4 | C1-C2-C3-C4 -118°; C6-C7-P8-C9 -175° | 1.72 |
| 5 | C1-C2-C3-C4 13°; C6-C7-P8-C9 -91° | 2.69 |